Calculated conformers (isolated molecules, atoms numbered as in the SMILES, hydrogens last, machine-learned potential, ±0.1 kcal/mol):

C#CC[C@H](Oc1ccns1)S(=O)(=O)Nc1ccccc1[Si](C)(C)C

conformer	shape	energy above the lowest (kcal/mol)
1	C2-C3-C4-O5 -67°; C3-C4-O5-C6 124°; C4-O5-C6-C7 141°; C3-C4-S11-O12 -72°; C4-S11-N14-C15 -73°	0.00
2	C2-C3-C4-O5 -171°; C3-C4-O5-C6 111°; C4-O5-C6-C7 150°; C3-C4-S11-O12 -77°; C4-S11-N14-C15 -70°	2.57
3	C2-C3-C4-O5 53°; C3-C4-O5-C6 94°; C4-O5-C6-C7 -152°; C3-C4-S11-O12 -59°; C4-S11-N14-C15 50°	2.74
4	C2-C3-C4-O5 47°; C3-C4-O5-C6 106°; C4-O5-C6-C7 145°; C3-C4-S11-O12 66°; C4-S11-N14-C15 -70°	3.54
5	C2-C3-C4-O5 47°; C3-C4-O5-C6 155°; C4-O5-C6-C7 -14°; C3-C4-S11-O12 -107°; C4-S11-N14-C15 -79°	3.97

C=C(C)[C@H]1C=CCC[C@H]1CN

conformer	shape	energy above the lowest (kcal/mol)
1	C1-C2-C4-C5 114°; C8-C9-C10-N11 -175°; C9-C10-N11-H27 -65°	0.00
2	C1-C2-C4-C5 -16°; C8-C9-C10-N11 -57°; C9-C10-N11-H27 73°	0.19
3	C1-C2-C4-C5 117°; C8-C9-C10-N11 -65°; C9-C10-N11-H27 -55°	0.94
4	C1-C2-C4-C5 124°; C8-C9-C10-N11 53°; C9-C10-N11-H27 -57°	1.61
5	C1-C2-C4-C5 148°; C8-C9-C10-N11 -54°; C9-C10-N11-H27 180°	1.81

C=C(C)[C@H]1C=CCC[C@@H]1CN

conformer	shape	energy above the lowest (kcal/mol)
1	C1-C2-C4-C5 114°; C8-C9-C10-N11 -65°; C9-C10-N11-H27 163°	0.00
2	C1-C2-C4-C5 -24°; C8-C9-C10-N11 59°; C9-C10-N11-H27 -72°	0.63
3	C1-C2-C4-C5 -26°; C8-C9-C10-N11 167°; C9-C10-N11-H27 65°	0.73
4	C1-C2-C4-C5 -59°; C8-C9-C10-N11 66°; C9-C10-N11-H27 59°	1.59
5	C1-C2-C4-C5 -53°; C8-C9-C10-N11 61°; C9-C10-N11-H27 -77°	1.71

CO/C(Cc1ccc(Cl)cc1)=N\C[Si](C)(C)C

conformer	shape	energy above the lowest (kcal/mol)
1	C1-O2-C3-C4 -10°; O2-C3-C4-C5 -76°; C3-C4-C5-C6 -52°; C3-N12-C13-Si14 94°; N12-C13-Si14-C15 58°	0.00
2	C1-O2-C3-C4 -19°; O2-C3-C4-C5 -69°; C3-C4-C5-C6 -42°; C3-N12-C13-Si14 -92°; N12-C13-Si14-C15 -63°	0.35